**Calculated enthalpies of homolysis (gas phase, 298.15 K, ±0.4 kcal/mol)**

CCSCC(C)(C)C

| bond | radicals formed | enthalpy of homolysis (kcal/mol) |
| --- | --- | --- |
| C-C | [CH3] + [CH2]SCC(C)(C)C | 81.7 |
| C-S | [CH2]C + CC(C)(C)C[S] | 71.8 |
| C-S | CC[S] + [CH2]C(C)(C)C | 73.6 |
| C-C | [CH2]SCC + C[C](C)C | 78.7 |
| C-C | CCSC[C](C)C + [CH3] | 85.4 |
| C-H | [CH2]CSCC(C)(C)C + [H] | 100.4 |
| C-H | C[CH]SCC(C)(C)C + [H] | 92.4 |
| C-H | CCS[CH]C(C)(C)C + [H] | 92.6 |
| C-H | [CH2]C(C)(C)CSCC + [H] | 102.3 |

CCSCC(N)=O

| bond | radicals formed | enthalpy of homolysis (kcal/mol) |
| --- | --- | --- |
| C-C | [CH3] + [CH2]SCC(N)=O | 83.4 |
| C-S | [CH2]C + NC(=O)C[S] | 74.2 |
| C-S | CC[S] + [CH2]C(N)=O | 71.4 |
| C-C | [CH2]SCC + N[C]=O | 80.6 |
| C-N | CCSC[C]=O + [NH2] | 100.3 |
| C-H | [CH2]CSCC(N)=O + [H] | 100.5 |
| C-H | C[CH]SCC(N)=O + [H] | 93.7 |
| C-H | CCS[CH]C(N)=O + [H] | 88.5 |
| N-H | CCSCC([NH])=O + [H] | 113.1 |

CCSCC1CC1

| bond | radicals formed | enthalpy of homolysis (kcal/mol) |
| --- | --- | --- |
| C-C | [CH3] + [CH2]SCC1CC1 | 82.3 |
| C-S | [CH2]C + [S]CC1CC1 | 73.1 |
| C-S | CC[S] + [CH2]C1CC1 | 70.8 |
| C-C | [CH2]SCC + [CH]1CC1 | 90.9 |
| C-H | [CH2]CSCC1CC1 + [H] | 100.4 |
| C-H | C[CH]SCC1CC1 + [H] | 93.2 |
| C-H | CCS[CH]C1CC1 + [H] | 91.8 |
| C-H | CCSC[C]1CC1 + [H] | 106.8 |
| C-H | CCSCC1[CH]C1 + [H] | 108.6 |

CCSCC=O

| bond | radicals formed | enthalpy of homolysis (kcal/mol) |
| --- | --- | --- |
| C-C | [CH3] + [CH2]SCC=O | 83.5 |
| C-S | [CH2]C + O=CC[S] | 74.9 |
| C-S | CC[S] + [CH2]C=O | 67.2 |
| C-C | [CH2]SCC + [CH]=O | 76.3 |
| C-H | [CH2]CSCC=O + [H] | 100.4 |
| C-H | C[CH]SCC=O + [H] | 93.8 |
| C-H | CCS[CH]C=O + [H] | 83.2 |
| C-H | CCSC[C]=O + [H] | 90.4 |

CCSCCOC

| bond | radicals formed | enthalpy of homolysis (kcal/mol) |
| --- | --- | --- |
| C-C | [CH3] + [CH2]SCCOC | 82.0 |
| C-S | [CH2]C + COCC[S] | 72.8 |
| C-S | CC[S] + [CH2]COC | 73.9 |
| C-C | [CH2]SCC + [CH2]OC | 78.6 |
| C-O | [CH2]CSCC + C[O] | 84.8 |
| C-O | CCSCC[O] + [CH3] | 83.1 |
| C-H | [CH2]CSCCOC + [H] | 100.7 |
| C-H | C[CH]SCCOC + [H] | 92.5 |
| C-H | CCS[CH]COC + [H] | 93.0 |
| C-H | CCSC[CH]OC + [H] | 93.1 |
| C-H | [CH2]OCCSCC + [H] | 96.5 |

CCSCCc1ccccc1

| bond | radicals formed | enthalpy of homolysis (kcal/mol) |
| --- | --- | --- |
| C-C | [CH3] + [CH2]SCCc1ccccc1 | 82.2 |
| C-S | [CH2]C + [S]CCc1ccccc1 | 73.3 |
| C-S | CC[S] + [CH2]Cc1ccccc1 | 74.2 |
| C-C | [CH2]SCC + [CH2]c1ccccc1 | 70.0 |
| C-C | [CH2]CSCC + [c]1ccccc1 | 102.2 |
| C-H | [CH2]CSCCc1ccccc1 + [H] | 100.0 |
| C-H | C[CH]SCCc1ccccc1 + [H] | 92.7 |
| C-H | CCS[CH]Cc1ccccc1 + [H] | 93.0 |
| C-H | CCSC[CH]c1ccccc1 + [H] | 86.9 |
| C-H | CCSCCc1[c]cccc1 + [H] | 112.3 |
| C-H | CCSCCc1c[c]ccc1 + [H] | 112.5 |
| C-H | CCSCCc1cc[c]cc1 + [H] | 112.9 |

CCSCCl

| bond | radicals formed | enthalpy of homolysis (kcal/mol) |
| --- | --- | --- |
| C-C | [CH3] + [CH2]SCCl | 83.9 |
| C-S | [CH2]C + [S]CCl | 75.0 |
| C-S | CC[S] + [CH2]Cl | 71.4 |
| C-Cl | [CH2]SCC + [Cl] | 76.0 |
| C-H | [CH2]CSCCl + [H] | 100.3 |
| C-H | C[CH]SCCl + [H] | 94.1 |
| C-H | CCS[CH]Cl + [H] | 91.9 |

CCSCF

| bond | radicals formed | enthalpy of homolysis (kcal/mol) |
| --- | --- | --- |
| C-C | [CH3] + [CH2]SCF | 83.9 |
| C-S | [CH2]C + FC[S] | 73.6 |
| C-S | CC[S] + [CH2]F | 75.2 |
| C-F | [CH2]SCC + [F] | 104.6 |
| C-H | [CH2]CSCF + [H] | 100.5 |
| C-H | C[CH]SCF + [H] | 94.4 |
| C-H | CCS[CH]F + [H] | 95.4 |